# Conformers of CNNc1ncnc(C(C)=O)n1 (calculated, isolated molecules, atoms numbered as in the SMILES, hydrogens last, machine-learned potential, ±0.004 eV)

conformer: shape | ΔE (eV)
- 1: C1-N2-N3-C4 -83°; N2-N3-C4-N5 -174°; N7-C8-C9-C10 -1° | 0.000
- 2: C1-N2-N3-C4 82°; N2-N3-C4-N5 -5°; N7-C8-C9-C10 0° | 0.031
- 3: C1-N2-N3-C4 83°; N2-N3-C4-N5 173°; N7-C8-C9-C10 -173° | 0.064